Geometry (computed, gas phase, Å, at the energy minimum)

O=C1O[C@H](F)C[C@H]1Cl, C4H4ClFO2

12
C4H4ClFO2
O 0.788 0.770 -2.365
C 0.507 0.334 -1.299
O 1.370 -0.440 -0.563
C 0.764 -0.852 0.632
F 0.232 -2.103 0.437
C -0.352 0.137 0.910
C -0.784 0.491 -0.500
Cl -1.471 2.102 -0.677
H 1.533 -0.936 1.392
H 0.056 1.017 1.404
H -1.135 -0.299 1.521
H -1.508 -0.220 -0.893

Rotational constants (GHz): 2.981, 1.320, 1.007

COC(=O)CC(=O)C(=O)CS, C6H8O4S

19
C6H8O4S
C -3.222 -1.034 0.357
O -2.138 -1.204 -0.567
C -0.950 -0.805 -0.106
O -0.772 -0.335 0.989
C 0.136 -1.050 -1.121
C 1.430 -0.386 -0.721
O 2.492 -0.958 -0.690
C 1.360 1.125 -0.474
O 0.454 1.756 -0.969
C 2.454 1.739 0.346
S 2.280 1.205 2.071
H -3.029 -1.595 1.268
H -4.098 -1.415 -0.153
H -3.342 0.017 0.601
H 0.307 -2.120 -1.224
H -0.193 -0.658 -2.084
H 3.421 1.355 0.027
H 2.418 2.820 0.251
H 0.992 1.543 2.198

Rotational constants (GHz): 1.554, 0.584, 0.522

C#C[C@]1(C=O)CCCCO1, C8H10O2

20
C8H10O2
C 1.199 0.178 2.602
C 0.717 0.488 1.542
C 0.131 0.922 0.260
C 0.096 2.452 0.289
O -0.904 3.092 0.474
C -1.254 0.324 0.040
C -1.144 -1.176 -0.202
C -0.160 -1.445 -1.336
C 1.167 -0.769 -1.045
O 1.000 0.631 -0.824
H 1.623 -0.100 3.536
H 1.080 2.917 0.119
H -1.682 0.819 -0.833
H -1.885 0.556 0.895
H -0.797 -1.668 0.710
H -2.125 -1.589 -0.437
H -0.561 -1.053 -2.273
H 0.005 -2.515 -1.466
H 1.852 -0.844 -1.886
H 1.640 -1.218 -0.166

Rotational constants (GHz): 1.875, 1.177, 1.020